Electron affinities of radicals, computed (gas phase, 298.15 K, from a machine-learned potential, ±0.7 kcal/mol)

radical: anion | electron affinity (kcal/mol)
[CH2]C(=O)OC1C=CC(c2ccc(C#N)cc2)C=C1: [CH2-]C(=O)OC1C=CC(c2ccc(C#N)cc2)C=C1 | 49.7